Heats of reaction (calculated, gas phase, 298.15 K, ±0.4 to 1 kcal/mol):

| reaction | ΔH (kcal/mol) |
| --- | --- |
| COPC + chlorine (ClCl) ⇌ CPOCCl + hydrogen chloride (Cl) | -32.1 |
| COPCC(=O)O + chlorine (ClCl) ⇌ O=C(O)CPOCCl + hydrogen chloride (Cl) | -30.7 |
| COPCC1CCC1 + methane (C) ⇌ methylcyclobutane (CC1CCC1) + COPC | 2.5 |
| COc1ccc(CPOC(F)(F)F)cc1 + nitric acid (O[N+](=O)[O-]) ⇌ COc1ccc(CPOC(F)(F)F)cc1[N+](=O)[O-] + water (O) | -24.1 |